**Bond strengths (calculated, gas phase, 298.15 K, machine-learned potential, ±1.9 kJ/mol)**

Cc1nc(Cc2ccccc2)c[nH]1

| bond | radicals formed | bond dissociation enthalpy (kJ/mol) |
| --- | --- | --- |
| C-C | [CH3] (methyl radical) + [c]1nc(Cc2ccccc2)c[nH]1 | 458 |
| C-C | Cc1n[c]c[nH]1 + [CH2]c1ccccc1 (benzyl radical) | 408 |
| C-C | [CH2]c1c[nH]c(C)n1 + [c]1ccccc1 (phenyl radical) | 385 |
| C-H | [CH2]c1nc(Cc2ccccc2)c[nH]1 + [H] (hydrogen atom) | 375 |
| C-H | Cc1nc([CH]c2ccccc2)c[nH]1 + [H] (hydrogen atom) | 339 |
| C-H | Cc1nc(Cc2[c]cccc2)c[nH]1 + [H] (hydrogen atom) | 472 |
| C-H | Cc1nc(Cc2c[c]ccc2)c[nH]1 + [H] (hydrogen atom) | 470 |
| C-H | Cc1nc(Cc2cc[c]cc2)c[nH]1 + [H] (hydrogen atom) | 472 |
| C-H | Cc1nc(Cc2ccccc2)[c][nH]1 + [H] (hydrogen atom) | 505 |
| N-H | CC1=NC(Cc2ccccc2)=C[N]1 + [H] (hydrogen atom) | 382 |

Cc1nc(Cl)c[nH]1

| bond | radicals formed | bond dissociation enthalpy (kJ/mol) |
| --- | --- | --- |
| C-C | [CH3] (methyl radical) + Clc1c[nH][c]n1 | 464 |
| C-Cl | Cc1n[c]c[nH]1 + [Cl] (chlorine atom) | 419 |
| C-H | [CH2]c1nc(Cl)c[nH]1 + [H] (hydrogen atom) | 375 |
| C-H | Cc1nc(Cl)[c][nH]1 + [H] (hydrogen atom) | 510 |
| N-H | CC1=NC(Cl)=C[N]1 + [H] (hydrogen atom) | 377 |

Cc1nc(F)c[nH]1

| bond | radicals formed | bond dissociation enthalpy (kJ/mol) |
| --- | --- | --- |
| C-C | [CH3] (methyl radical) + Fc1c[nH][c]n1 | 464 |
| C-F | Cc1n[c]c[nH]1 + [F] (fluorine atom) | 542 |
| C-H | [CH2]c1nc(F)c[nH]1 + [H] (hydrogen atom) | 372 |
| C-H | Cc1nc(F)[c][nH]1 + [H] (hydrogen atom) | 511 |
| N-H | CC1=NC(F)=C[N]1 + [H] (hydrogen atom) | 373 |

Cc1nc(N(C)C)c[nH]1

| bond | radicals formed | bond dissociation enthalpy (kJ/mol) |
| --- | --- | --- |
| C-C | [CH3] (methyl radical) + CN(C)c1c[nH][c]n1 | 459 |
| C-N | Cc1n[c]c[nH]1 + C[N]C | 424 |
| C-N | C[N]c1c[nH]c(C)n1 + [CH3] (methyl radical) | 282 |
| C-H | [CH2]c1nc(N(C)C)c[nH]1 + [H] (hydrogen atom) | 368 |
| C-H | [CH2]N(C)c1c[nH]c(C)n1 + [H] (hydrogen atom) | 382 |
| C-H | Cc1nc(N(C)C)[c][nH]1 + [H] (hydrogen atom) | 453 |
| N-H | CC1=NC(N(C)C)=C[N]1 + [H] (hydrogen atom) | 328 |